## Calculated enthalpies of isomers (gas phase, 298.15 K)

### C10H10N2O3 (±0.7 kcal/mol)

isomer,enthalpy above the lowest of these (kcal/mol)
O=C(O)C[C@@H]1C(=O)N[C@@H]1c1ccncc1,0.0
CC(=O)O[C@@H]1NC(=O)[C@H]1c1ccncc1,5.7
COC(=O)[C@@H]1C(=O)N[C@H]1c1ccncc1,13.4
C[C@@H]1NC(=O)[C@H]1c1ccc([N+](=O)[O-])cc1,70.0
O=C1N[C@@H]([N+](=O)[O-])[C@@H]1Cc1ccccc1,70.8
Cc1ccc([C@@H]2NC(=O)[C@H]2[N+](=O)[O-])cc1,73.7

### C9H16N2O2 (±0.2 kcal/mol)

isomer,enthalpy above the lowest of these (kcal/mol)
CN(C)[C@@H]1CCC(=O)[C@@H](C(N)=O)C1,0.0
CN(C)[C@@H]1CCC(=O)[C@H](C(N)=O)C1,1.9

### C4H6N2O (±0.17 kcal/mol)

isomer,enthalpy above the lowest of these (kcal/mol)
N#C/C=C/[C@@H](N)O,0.0
N#C/C=C\[C@@H](N)O,0.6